Conformers of O=C(OC[C@@H]1CC[C@H]2CCC[C@@H]2C1)[C@H]1CCS1, computed (isolated molecules, atoms numbered as in the SMILES, hydrogens last, ±0.4 kJ/mol):

conformer: shape | ΔE (kJ/mol)
1: O1-C2-O3-C4 -5°; C2-O3-C4-C5 -103°; O3-C4-C5-C6 65°; O1-C2-C14-C15 -7°; C4 on C5 equatorial; C9 on C8 equatorial; C11 on C12 equatorial | 0.00
2: O1-C2-O3-C4 -4°; C2-O3-C4-C5 -170°; O3-C4-C5-C6 -175°; O1-C2-C14-C15 -5°; C4 on C5 equatorial; C9 on C8 equatorial; C11 on C12 equatorial | 1.40
3: O1-C2-O3-C4 -2°; C2-O3-C4-C5 82°; O3-C4-C5-C6 -179°; O1-C2-C14-C15 -11°; C4 on C5 equatorial; C9 on C8 equatorial; C11 on C12 equatorial | 1.90
4: O1-C2-O3-C4 5°; C2-O3-C4-C5 103°; O3-C4-C5-C6 -63°; O1-C2-C14-C15 156°; C4 on C5 equatorial; C9 on C8 equatorial; C11 on C12 equatorial | 4.51
5: O1-C2-O3-C4 3°; C2-O3-C4-C5 173°; O3-C4-C5-C6 -63°; O1-C2-C14-C15 155°; C4 on C5 equatorial; C9 on C8 equatorial; C11 on C12 equatorial | 4.85